## Reaction energies, computed (isolated molecules, 298.15 K, ±0.7 kcal/mol)

reaction	type	reaction enthalpy (kcal/mol)
CC1CCC(=O)C(CO)C1 -> CC1CCC(=O)C(C=O)C1 + [H][H]	loss of hydrogen from the alcohol	20.9
CC1CCC(=O)C(CO)C1 + CN -> CN=C1CCC(C)CC1CO + O	imine formation with methylamine	-1.2
CC1CCC(=O)C(N(C)C)C1 + C#N -> CC1CCC(O)(C#N)C(N(C)C)C1	addition of hydrogen cyanide to the carbonyl group	-15.6
CC1CCC(=O)C(N(C)C)C1 + ClCl -> CN(C)C1CC(C)(Cl)CCC1=O + Cl	chlorination of a saturated carbon	-32.5
CC1CCC(=O)C(N)C1 + ClCl -> CC1(Cl)CCC(=O)C(N)C1 + Cl	chlorination of a saturated carbon	-33.4
CC1CCC(=O)C(N)C1 + C#N -> CC1CCC(O)(C#N)C(N)C1	addition of hydrogen cyanide to the carbonyl group	-16.0
CC1CCC(=O)C(S)C1 + ClCl -> CC1CC(S)C(=O)CC1Cl + Cl	chlorination of a saturated carbon	-30.4
CC1CCC(=O)C(S)C1 + ClCl -> CC1CCC(=O)C(S)C1Cl + Cl	chlorination of a saturated carbon	-29.5
CC1CCC(=O)C([N+](=O)[O-])C1 + CN -> CN=C1CCC(C)CC1[N+](=O)[O-] + O	imine formation with methylamine	-3.1
CC1CCC(=O)C([N+](=O)[O-])C1 + 3 [H][H] -> CC1CCC(=O)C(N)C1 + 2 O	reduction of the nitro group with hydrogen	-107.6
CCC1CC(Br)CCC1=O + Cl -> CCC1CC(Cl)CCC1=O + Br	exchange of bromine for chlorine	1.9
CCC1CC(Br)CCC1=O + [H][H] -> CCC1CC(Br)CCC1O	hydrogenation of the C=O bond	-15.0
CCC1CC(C(=O)O)CCC1=O + C#N -> CCC1CC(C(=O)O)CCC1(O)C#N	addition of hydrogen cyanide to the carbonyl group	-12.4
CCC1CC(C(=O)O)CCC1=O + O -> CCC1CC(C(=O)O)CCC1(O)O	hydration of the carbonyl group	-6.5
CCC1CC(C(C)C)CCC1=O + C -> CC + CCC1CCC(=O)C(CC)C1	exchange of groups with methane	3.0
CCC1CC(C(C)C)CCC1=O + ClCl -> CCC1CC(C(C)(C)Cl)CCC1=O + Cl	chlorination of a saturated carbon	-33.1